**Bond dissociation enthalpies (computed, isolated molecules, 298.15 K, from a machine-learned potential, ±0.02 eV)**

CN(C)N1CC(Cl)CC1=O:

bond,radicals formed,bond dissociation enthalpy (eV)
C-N,[CH3] + C[N]N1CC(Cl)CC1=O,2.934
N-N,C[N]C + O=C1CC(Cl)C[N]1,3.042
C-Cl,CN(C)N1C[CH]CC1=O + [Cl],3.568
C-H,[CH2]N(C)N1CC(Cl)CC1=O + [H],4.161
C-H,CN(C)N1[CH]C(Cl)CC1=O + [H],3.919
C-H,CN(C)N1C[C](Cl)CC1=O + [H],4.168
C-H,CN(C)N1CC(Cl)[CH]C1=O + [H],4.152

CN(C)N1CC(F)CC1=O:

bond,radicals formed,bond dissociation enthalpy (eV)
C-N,[CH3] + C[N]N1CC(F)CC1=O,2.929
N-N,C[N]C + O=C1CC(F)C[N]1,3.044
C-F,CN(C)N1C[CH]CC1=O + [F],4.868
C-H,[CH2]N(C)N1CC(F)CC1=O + [H],4.159
C-H,CN(C)N1[CH]C(F)CC1=O + [H],3.993
C-H,CN(C)N1C[C](F)CC1=O + [H],4.337
C-H,CN(C)N1CC(F)[CH]C1=O + [H],4.238

CN(C)N1CC(O)CC1=O:

bond,radicals formed,bond dissociation enthalpy (eV)
C-N,[CH3] + C[N]N1CC(O)CC1=O,2.924
N-N,C[N]C + O=C1CC(O)C[N]1,3.030
C-O,CN(C)N1C[CH]CC1=O + [OH],4.059
C-H,[CH2]N(C)N1CC(O)CC1=O + [H],4.149
C-H,CN(C)N1[CH]C(O)CC1=O + [H],4.014
C-H,CN(C)N1C[C](O)CC1=O + [H],4.119
O-H,CN(C)N1CC([O])CC1=O + [H],4.599
C-H,CN(C)N1CC(O)[CH]C1=O + [H],4.195